**Conformers, computed (gas phase, atoms numbered as in the SMILES, hydrogens last, machine-learned potential, ±0.004 eV)**

C/N=C(\CCC(=O)O)NC(C)=O

| conformer | shape | ΔE (eV) |
| --- | --- | --- |
| 1 | N2-C3-C4-C5 120°; C3-C4-C5-C6 -67°; C4-C5-C6-O7 -13°; C5-C6-O8-H20 178°; N2-C3-N9-C10 156° | 0.000 |
| 2 | N2-C3-C4-C5 101°; C3-C4-C5-C6 159°; C4-C5-C6-O7 111°; C5-C6-O8-H20 -1°; N2-C3-N9-C10 -177°; hydrogen bond O8-H···O12 1.84 Å | 0.012 |
| 3 | N2-C3-C4-C5 97°; C3-C4-C5-C6 -174°; C4-C5-C6-O7 3°; C5-C6-O8-H20 -180°; N2-C3-N9-C10 -174° | 0.016 |
| 4 | N2-C3-C4-C5 115°; C3-C4-C5-C6 -55°; C4-C5-C6-O7 119°; C5-C6-O8-H20 180°; N2-C3-N9-C10 159° | 0.055 |
| 5 | N2-C3-C4-C5 91°; C3-C4-C5-C6 78°; C4-C5-C6-O7 10°; C5-C6-O8-H20 -179°; N2-C3-N9-C10 3°; hydrogen bond N9-H···O7 2.15 Å | 0.086 |

C/N=C(\CCC(=O)O)Oc1ccccc1

| conformer | shape | ΔE (eV) |
| --- | --- | --- |
| 1 | N2-C3-C4-C5 155°; C3-C4-C5-C6 -59°; C4-C5-C6-O7 -9°; C5-C6-O8-H23 180°; N2-C3-O9-C10 -10° | 0.000 |
| 2 | N2-C3-C4-C5 -106°; C3-C4-C5-C6 -178°; C4-C5-C6-O7 -1°; C5-C6-O8-H23 -180°; N2-C3-O9-C10 4° | 0.041 |
| 3 | N2-C3-C4-C5 -118°; C3-C4-C5-C6 57°; C4-C5-C6-O7 -117°; C5-C6-O8-H23 -179°; N2-C3-O9-C10 10° | 0.051 |
| 4 | N2-C3-C4-C5 103°; C3-C4-C5-C6 -178°; C4-C5-C6-O7 118°; C5-C6-O8-H23 180°; N2-C3-O9-C10 -5° | 0.098 |

C/N=C(/CCC(=O)O)[Si](C)(C)C

| conformer | shape | ΔE (eV) |
| --- | --- | --- |
| 1 | N2-C3-C4-C5 11°; C3-C4-C5-C6 -79°; C4-C5-C6-O7 -110°; C5-C6-O8-H20 -5°; N2-C3-Si9-C10 175°; hydrogen bond O8-H···N2 1.77 Å | 0.000 |
| 2 | N2-C3-C4-C5 -10°; C3-C4-C5-C6 80°; C4-C5-C6-O7 110°; C5-C6-O8-H20 5°; N2-C3-Si9-C10 72°; hydrogen bond O8-H···N2 1.77 Å | 0.003 |
| 3 | N2-C3-C4-C5 53°; C3-C4-C5-C6 65°; C4-C5-C6-O7 1°; C5-C6-O8-H20 180°; N2-C3-Si9-C10 65° | 0.023 |
| 4 | N2-C3-C4-C5 0°; C3-C4-C5-C6 -179°; C4-C5-C6-O7 5°; C5-C6-O8-H20 -179°; N2-C3-Si9-C10 -59° | 0.064 |
| 5 | N2-C3-C4-C5 -1°; C3-C4-C5-C6 -62°; C4-C5-C6-O7 152°; C5-C6-O8-H20 -178°; N2-C3-Si9-C10 59° | 0.076 |

C/N=C(\CCC(=O)O)[Si](C)(C)C

| conformer | shape | ΔE (eV) |
| --- | --- | --- |
| 1 | N2-C3-C4-C5 70°; C3-C4-C5-C6 66°; C4-C5-C6-O7 11°; C5-C6-O8-H20 -178°; N2-C3-Si9-C10 168° | 0.000 |
| 2 | N2-C3-C4-C5 85°; C3-C4-C5-C6 176°; C4-C5-C6-O7 -6°; C5-C6-O8-H20 179°; N2-C3-Si9-C10 109° | 0.038 |
| 3 | N2-C3-C4-C5 83°; C3-C4-C5-C6 75°; C4-C5-C6-O7 19°; C5-C6-O8-H20 -178°; N2-C3-Si9-C10 152° | 0.043 |
| 4 | N2-C3-C4-C5 -98°; C3-C4-C5-C6 -176°; C4-C5-C6-O7 5°; C5-C6-O8-H20 -179°; N2-C3-Si9-C10 -46° | 0.044 |
| 5 | N2-C3-C4-C5 119°; C3-C4-C5-C6 -62°; C4-C5-C6-O7 129°; C5-C6-O8-H20 -179°; N2-C3-Si9-C10 34° | 0.064 |

C/N=C(\CCC(=O)O)c1cccs1

| conformer | shape | ΔE (eV) |
| --- | --- | --- |
| 1 | N2-C3-C4-C5 94°; C3-C4-C5-C6 174°; C4-C5-C6-O7 -9°; C5-C6-O8-H21 179°; N2-C3-C9-C10 177° | 0.000 |
| 2 | N2-C3-C4-C5 -115°; C3-C4-C5-C6 73°; C4-C5-C6-O7 23°; C5-C6-O8-H21 -178°; N2-C3-C9-C10 -167° | 0.018 |
| 3 | N2-C3-C4-C5 95°; C3-C4-C5-C6 176°; C4-C5-C6-O7 104°; C5-C6-O8-H21 178°; N2-C3-C9-C10 179° | 0.034 |

C/N=C(/CCC(C)=O)C(C)(C)C

| conformer | shape | ΔE (eV) |
| --- | --- | --- |
| 1 | N2-C3-C4-C5 3°; C3-C4-C5-C6 64°; C4-C5-C6-C7 -148°; N2-C3-C9-C10 -79° | 0.000 |
| 2 | N2-C3-C4-C5 0°; C3-C4-C5-C6 65°; C4-C5-C6-C7 -148°; N2-C3-C9-C10 -66° | 0.009 |
| 3 | N2-C3-C4-C5 -1°; C3-C4-C5-C6 -178°; C4-C5-C6-C7 -180°; N2-C3-C9-C10 77° | 0.087 |
| 4 | N2-C3-C4-C5 6°; C3-C4-C5-C6 -63°; C4-C5-C6-C7 -33°; N2-C3-C9-C10 45° | 0.127 |